Isomers, calculated (isolated molecules, 298.15 K)

C9H15F3N4O3S (±0.3 kcal/mol):

isomer,ΔH relative to the lowest isomer listed (kcal/mol)
NS(=O)(=O)[C@@H]1[C@@H](F)C[C@]1(NC(=O)N[C@@H]1CCN1)C(F)F,3.7
NS(=O)(=O)[C@@H]1[C@H](F)C[C@@]1(NC(=O)N[C@@H]1CCN1)C(F)F,2.7
NS(=O)(=O)[C@@H]1[C@@H](F)C[C@@]1(NC(=O)N[C@@H]1CCN1)C(F)F,0.6
NS(=O)(=O)[C@@H]1[C@@H](F)C[C@@]1(NC(=O)N[C@H]1CCN1)C(F)F,0.0

C14H15N (±0.2 kcal/mol):

isomer,ΔH relative to the lowest isomer listed (kcal/mol)
Cc1ccc([C@@H]2C=CCC[C@@H]2C#N)cc1,0.6
Cc1ccc([C@@H]2C=CCC[C@H]2C#N)cc1,0.0

C8H8S2 (±0.2 kcal/mol):

isomer,ΔH relative to the lowest isomer listed (kcal/mol)
S/C=C\c1cccc(S)c1,0.5
S/C=C/c1cccc(S)c1,0.0

C10H7FN2O2 (±0.7 kcal/mol):

isomer,ΔH relative to the lowest isomer listed (kcal/mol)
O=[N+]([O-])c1ccc(-c2ccc(F)[nH]2)cc1,96.2
Nc1cc(F)cc2ccc([N+](=O)[O-])cc12,80.0
N#C[C@@H]1CNc2c1ccc(F)c2C(=O)O,21.8
O=c1cc(-c2ccc(F)cc2)[nH]c(=O)[nH]1,0.0

C10H10O2 (±0.2 kcal/mol):

isomer,ΔH relative to the lowest isomer listed (kcal/mol)
Cc1ccc([C@@H]2O[C@@H]2C=O)cc1,1.2
Cc1ccc([C@@H]2O[C@H]2C=O)cc1,0.0

C10H15NO2 (±0.6 kcal/mol):

isomer,ΔH relative to the lowest isomer listed (kcal/mol)
C[N+](C)([O-])CCOc1ccccc1,49.3
C=C[C@@H](CC(=O)O)N/C=C/C(=C)C,6.6
CCOCc1cccc(OCN)c1,0.0

C7H8N6S (±0.2 kcal/mol):

isomer,ΔH relative to the lowest isomer listed (kcal/mol)
CCc1nsnc1/C=N\c1cn[nH]n1,7.5
CCc1nsnc1/C=N/c1cn[nH]n1,0.0

C13H18O2 (±0.7 kcal/mol):

isomer,ΔH relative to the lowest isomer listed (kcal/mol)
C=CCC[C@@H](CO)c1ccc(OC)cc1,20.5
COCC[C@@H](CC=O)c1ccc(C)cc1,9.1
COC[C@@H](CC=O)Cc1ccc(C)cc1,8.2
O=CC[C@@H](CCCO)Cc1ccccc1,1.4
Cc1ccc([C@@H](CC=O)CCCO)cc1,0.8
Cc1ccc(C[C@@H](CC=O)CCO)cc1,0.0